Geometry and vibrations (computed, gas phase, Å, at the energy minimum)

CN(C)[C@@H]1CCC[C@H](C2CC2)O1, C10H19NO:

31
C10H19NO
C -0.5010 -2.7877 -1.1433
C 0.8340 0.9698 0.1873
H 0.4629 -2.6513 -0.6781
H -0.7564 1.8363 1.3347
H 0.4508 1.0507 2.8472
C 2.8484 -0.1318 0.8474
H 0.7308 -0.6522 2.4327
H -2.4041 0.5820 -0.2681
H -1.5189 -2.0041 0.6588
H -0.0291 0.0834 -2.0967
H 1.9857 0.2960 3.2517
C -1.2660 -1.5456 -1.4880
C -1.0931 2.2300 -0.7495
H 3.6204 -0.1270 1.6153
H -2.3322 0.9541 -1.9916
H -0.5880 -3.6359 -1.8049
H -1.8530 2.9865 -0.5533
C -1.7065 -2.3930 -0.3303
O 0.1390 -0.2547 -0.0802
H -1.8815 -1.5888 -2.3772
H 3.2906 0.2141 -0.0858
C -1.7376 0.8889 -1.0782
H 2.5008 -1.1624 0.7080
H -0.5158 2.5753 -1.6125
C -0.1650 2.0823 0.4520
C -0.6717 -0.1846 -1.2429
C 1.1956 0.3381 2.5039
H 0.3790 3.0054 0.6523
H 1.4111 1.2275 -0.7120
N 1.7797 0.7728 1.2433
H -2.6089 -2.9741 -0.4420

Frequencies (harmonic, cm-1): 56, 71, 110, 127, 136, 212, 226, 248, 261, 288, 332, 362, 393, 446, 459, 489, 546, 559, 634, 788, 809, 837, 847, 873, 879, 926, 936, 945, 982, 1038, 1051, 1053, 1064, 1073, 1081, 1091, 1116, 1126, 1136, 1154, 1170, 1185, 1196, 1208, 1221, 1237, 1258, 1292, 1328, 1332, 1344, 1369, 1379, 1388, 1406, 1425, 1436, 1443, 1462, 1474, 1479, 1488, 1491, 1504, 1507, 1511, 1515, 1527, 2940, 2971, 2987, 2993, 3023, 3032, 3052, 3079, 3081, 3087, 3091, 3107, 3120, 3140, 3148, 3151, 3161, 3237, 3249
Zero-point energy: 742 kJ/mol
Entropy at 298.15 K (vibrations below 60 cm^-1 counted as 60): 454.4 J/(mol K)
Rotational constants (GHz): 1.213, 0.765, 0.554

CN(C)[C@@H]1CCC[C@@H](CO)O1, C8H17NO2:

28
C8H17NO2
H -2.6299 0.3289 -2.0504
H -0.8865 -2.2144 -2.3859
H 0.2732 2.8576 2.2069
H 0.2382 0.3491 2.9048
C -1.5476 0.4167 -1.9791
H -2.4895 -1.9118 -1.6984
C 0.5811 2.5739 1.2014
O 1.9842 2.7396 1.1393
H 0.8921 -0.4722 -1.8444
H 2.0648 -1.2987 0.0747
H -0.6307 -1.4824 1.4953
N -1.0509 -0.5725 -1.0333
H 2.2586 2.3606 0.2998
H -1.2421 -2.6410 -0.6973
C 0.7033 0.1520 1.9372
H 0.0828 3.2358 0.4869
C 0.1639 1.1451 0.9220
H -1.1195 0.2782 -2.9841
C 0.3877 -0.4291 -0.8664
C -1.4245 -1.9050 -1.4760
C 0.4423 -1.2809 1.4858
O 0.6778 0.8720 -0.3876
H 0.8197 -2.4741 -0.2985
C 0.9858 -1.4653 0.0751
H 0.9154 -1.9864 2.1691
H -0.9295 1.0893 0.8947
H 1.7767 0.3185 2.0459
H -1.2968 1.4164 -1.6374

Frequencies (harmonic, cm-1): 70, 86, 104, 136, 201, 229, 242, 281, 310, 340, 349, 395, 416, 434, 463, 516, 554, 634, 710, 807, 850, 880, 892, 918, 962, 980, 1006, 1034, 1065, 1070, 1097, 1115, 1128, 1132, 1146, 1186, 1204, 1232, 1257, 1260, 1286, 1314, 1328, 1364, 1367, 1379, 1385, 1391, 1404, 1424, 1440, 1442, 1472, 1486, 1489, 1497, 1501, 1505, 1506, 1516, 1525, 2941, 2944, 2949, 3014, 3028, 3040, 3043, 3052, 3085, 3089, 3092, 3097, 3102, 3108, 3136, 3149, 3816
Zero-point energy: 666 kJ/mol
Entropy at 298.15 K (vibrations below 60 cm^-1 counted as 60): 435.4 J/(mol K)
Rotational constants (GHz): 1.790, 0.808, 0.651

CN(C)[C@@H]1CCC[C@@H](O)O1, C7H15NO2:

25
C7H15NO2
O -0.8011 0.4777 -0.4056
H -0.3348 -1.3776 0.3655
H -1.4424 0.8781 -2.2382
C 0.2653 1.4481 2.0448
C 0.5551 0.0587 -2.3744
C 1.4660 -0.3295 -0.0923
H 2.4936 -0.7845 -1.9424
H -1.6473 -1.2803 2.1600
C -1.4122 -0.2292 2.3217
H 1.2812 1.6496 1.7166
C 1.4821 -0.8136 -1.5385
H 0.9383 1.0802 -2.4061
H -1.4137 -0.0401 3.3941
H -0.4115 2.1529 1.5494
H 0.4740 -0.3047 -3.3978
H 0.2216 1.6220 3.1188
C -0.8307 0.1096 -1.7620
H 1.8599 0.6869 -0.0465
H -2.3047 -1.1191 -1.5721
H -2.1972 0.3814 1.8601
H 1.1441 -1.8504 -1.5828
N -0.0894 0.0595 1.7910
C 0.0419 -0.3529 0.4281
H 2.0801 -0.9618 0.5484
O -1.4186 -1.1610 -1.9397

Frequencies (harmonic, cm-1): 73, 100, 162, 179, 223, 244, 261, 312, 338, 365, 424, 426, 458, 522, 543, 584, 725, 809, 860, 874, 914, 928, 983, 1006, 1040, 1072, 1083, 1104, 1120, 1138, 1148, 1186, 1194, 1222, 1249, 1280, 1295, 1334, 1356, 1376, 1379, 1395, 1403, 1438, 1445, 1453, 1476, 1482, 1489, 1492, 1507, 1507, 1513, 1528, 2987, 2999, 3035, 3044, 3049, 3051, 3058, 3079, 3091, 3094, 3107, 3111, 3120, 3140, 3830
Zero-point energy: 591 kJ/mol
Entropy at 298.15 K (vibrations below 60 cm^-1 counted as 60): 410.7 J/(mol K)
Rotational constants (GHz): 2.223, 0.999, 0.832

CN(C)[C@@H]1CCC[C@@H](S)O1, C7H15NOS:

25
C7H15NOS
H -2.6727 0.1521 0.5268
N -1.3296 0.6828 -0.9986
H 0.4828 -0.1837 -1.3493
H -0.1952 1.5782 -2.5059
O 0.4728 0.7172 0.4995
C 1.6549 0.1458 0.9912
S 3.0086 0.0915 -0.2563
H -1.0692 -1.9965 -0.7395
H 3.0756 1.4175 -0.4133
C -2.3151 1.0390 0.0113
C -0.2105 -0.0587 -0.5123
H -3.1664 1.4998 -0.4874
H -1.7876 2.2935 -2.2360
H -1.9224 1.7437 0.7528
H -1.2420 -1.3229 0.8839
H 1.9905 0.8103 1.7827
C 0.7114 -2.1309 0.5018
C -0.5607 -1.4279 0.0384
H -0.4653 2.6293 -1.1019
C -0.9174 1.8633 -1.7427
H 1.3636 -2.3125 -0.3556
C 1.4298 -1.2621 1.5271
H 2.3819 -1.6979 1.8289
H 0.4755 -3.1024 0.9350
H 0.8066 -1.1685 2.4193

Frequencies (harmonic, cm-1): 70, 87, 139, 170, 218, 221, 238, 248, 298, 332, 369, 400, 434, 489, 509, 566, 619, 712, 824, 836, 865, 900, 920, 950, 996, 1031, 1072, 1079, 1097, 1117, 1124, 1155, 1180, 1196, 1218, 1259, 1286, 1297, 1335, 1356, 1375, 1377, 1379, 1395, 1439, 1447, 1476, 1483, 1490, 1492, 1506, 1507, 1512, 1528, 2710, 2990, 2997, 3033, 3039, 3043, 3053, 3081, 3091, 3092, 3100, 3107, 3110, 3123, 3140
Zero-point energy: 576 kJ/mol
Entropy at 298.15 K (vibrations below 60 cm^-1 counted as 60): 426.6 J/(mol K)
Rotational constants (GHz): 1.743, 0.847, 0.675

COC(=O)[C@@H]1CCC[C@@H](Br)O1, C7H11BrO3:

22
C7H11BrO3
H -1.4149 -0.6770 -2.8964
C -0.5638 2.1921 3.0432
H -0.8644 -0.8740 0.6762
C 1.3271 -1.4502 -0.9198
H 2.3927 -1.5694 -1.1104
C -0.6975 1.2367 0.9203
H -0.2578 1.8842 4.0356
H -1.5994 2.5205 3.0439
H 0.9788 -2.3576 -0.4239
C 0.5770 -1.2656 -2.2305
H 1.5091 0.6537 -0.4699
O -1.0743 0.1153 -1.1132
H 0.6435 -2.1460 -2.8661
C -0.8797 -0.9271 -1.9884
O -1.0692 2.2820 0.4654
O -0.4129 1.0315 2.2167
C -0.4238 -0.0292 0.1391
Br -1.8346 -2.5759 -1.3620
H 0.9994 -0.4178 -2.7778
H 0.0653 2.9988 2.6773
C 1.0774 -0.2448 -0.0221
H 1.5218 -0.3803 0.9628

Frequencies (harmonic, cm-1): 33, 62, 112, 128, 146, 165, 233, 270, 301, 326, 371, 391, 462, 510, 546, 671, 721, 780, 838, 877, 909, 924, 955, 1010, 1053, 1073, 1092, 1115, 1155, 1186, 1199, 1214, 1223, 1245, 1276, 1294, 1338, 1374, 1384, 1388, 1405, 1414, 1477, 1480, 1490, 1497, 1502, 1509, 1823, 3032, 3036, 3048, 3054, 3069, 3103, 3113, 3117, 3152, 3158, 3184
Zero-point energy: 473 kJ/mol
Entropy at 298.15 K (vibrations below 60 cm^-1 counted as 60): 445.8 J/(mol K)
Rotational constants (GHz): 1.493, 0.419, 0.383